**Bond strengths (calculated, isolated molecules, 298.15 K, some bonds left out, machine-learned potential, ±1.8 kJ/mol)**

CN=NCNC(C)=O:

bond	radicals formed	bond dissociation enthalpy (kJ/mol)
N-H	CN=NC[N]C(C)=O + [H]	456
C-H	[CH2]C(=O)NCN=NC + [H]	420
C-N	CN=NC[NH] + C[C]=O	399
C-H	[CH2]N=NCNC(C)=O + [H]	374
C-C	CN=NCN[C]=O + [CH3]	370
C-N	[CH2]N=NC + CC([NH])=O	353
C-H	CN=N[CH]NC(C)=O + [H]	327
C-N	[CH3] + CC(=O)NCN=[N]	222
C-N	CN=[N] + [CH2]NC(C)=O	202

CN=NCOC:

bond	radicals formed	bond dissociation enthalpy (kJ/mol)
C-H	[CH2]OCN=NC + [H]	407
C-H	[CH2]N=NCOC + [H]	368
C-H	CN=N[CH]OC + [H]	315
C-O	[CH2]N=NC + C[O]	311
C-N	[CH3] + COCN=[N]	221
C-N	CN=[N] + [CH2]OC	215

CN=NCS(C)=O:

bond	radicals formed	bond dissociation enthalpy (kJ/mol)
C-H	[CH2]S(=O)CN=NC + [H]	425
C-H	CN=N[CH]S(C)=O + [H]	370
C-H	[CH2]N=NCS(C)=O + [H]	364
C-N	[CH3] + CS(=O)CN=[N]	233
C-S	CN=NC[S]=O + [CH3]	231
C-N	CN=[N] + [CH2]S(C)=O	215
C-S	[CH2]N=NC + C[S]=O	166

CN=NC[SiH3]:

bond	radicals formed	bond dissociation enthalpy (kJ/mol)
Si-H	CN=NC[SiH2] + [H]	389
C-H	CN=N[CH][SiH3] + [H]	369
C-H	[CH2]N=NC[SiH3] + [H]	367
C-Si	[CH2]N=NC + [SiH3]	307
C-N	[CH3] + [N]=NC[SiH3]	226
C-N	CN=[N] + [CH2][SiH3]	211

C#CCC[N+](C)(C)[O-]:

bond	radicals formed	bond dissociation enthalpy (kJ/mol)
C-H	[C]#CCC[N+](C)(C)[O-] + [H]	557
C-C	[C]#C + [CH2]C[N+](C)(C)[O-]	522
C-H	C#CCC[N+]([CH2])(C)[O-] + [H]	427
C-H	C#CC[CH][N+](C)(C)[O-] + [H]	423
C-H	C#C[CH]C[N+](C)(C)[O-] + [H]	371
C-C	C#C[CH2] + [CH2][N+](C)(C)[O-]	333